Computed electron affinities of radicals (isolated molecules, 298.15 K, ±0.02 eV)

radical	anion	electron affinity (eV)
CS[C](O)C(=O)OCC=O	CS[C-](O)C(=O)OCC=O	1.857
[CH2]C(=O)Nc1ccc2cccnc2c1	[CH2-]C(=O)Nc1ccc2cccnc2c1	2.160
CSC(O)C(=O)O[CH]C=O	CSC(O)C(=O)O[CH-]C=O	2.419
CC(=O)[N]c1ccc2cccnc2c1	CC(=O)[N-]c1ccc2cccnc2c1	2.861